Bond dissociation enthalpy by substituent (calculated, isolated molecules, 298.15 K, ±0.02 eV):

substituent	molecule	product	bond dissociation enthalpy (eV)
H	(2-hydroxyethyl)benzene (OCCc1ccccc1)	OCCc1[c]cccc1 + [H]	4.880
isopropyl	CC(C)c1cccc(CCO)c1	CC(C)c1cc[c]c(CCO)c1 + [H]	4.892
carbamoyl	NC(=O)c1cccc(CCO)c1	NC(=O)c1cc[c]c(CCO)c1 + [H]	4.892
benzyl	OCCc1cccc(Cc2ccccc2)c1	OCCc1[c]ccc(Cc2ccccc2)c1 + [H]	4.894
methoxymethyl	COCc1cccc(CCO)c1	COCc1cc[c]c(CCO)c1 + [H]	4.894
hydroxymethyl	OCCc1cccc(CO)c1	OCCc1[c]ccc(CO)c1 + [H]	4.898
acetyl	CC(=O)c1cccc(CCO)c1	CC(=O)c1cc[c]c(CCO)c1 + [H]	4.899
cyclopropyl	OCCc1cccc(C2CC2)c1	OCCc1[c]ccc(C2CC2)c1 + [H]	4.900
trifluoromethyl	OCCc1cccc(C(F)(F)F)c1	OCCc1[c]ccc(C(F)(F)F)c1 + [H]	4.902
bromo	OCCc1cccc(Br)c1	OCCc1[c]ccc(Br)c1 + [H]	4.913
nitro	O=[N+]([O-])c1cccc(CCO)c1	O=[N+]([O-])c1cc[c]c(CCO)c1 + [H]	4.918
hydroxy	OCCc1cccc(O)c1	OCCc1[c]ccc(O)c1 + [H]	4.928

substituent	molecule	product	bond dissociation enthalpy (eV)
methylthio	CSCC(=O)C(O)CCl	CSCC(=O)C([O])CCl + [H]	4.629
dimethylphosphino	CP(C)CC(=O)C(O)CCl	CP(C)CC(=O)C([O])CCl + [H]	4.637
methoxymethyl	COCCC(=O)C(O)CCl	COCCC(=O)C([O])CCl + [H]	4.673
aminomethyl	NCCC(=O)C(O)CCl	NCCC(=O)C([O])CCl + [H]	4.690
H	CC(=O)C(O)CCl	CC(=O)C([O])CCl + [H]	4.691
hydroxy	O=C(CO)C(O)CCl	[O]C(CCl)C(=O)CO + [H]	4.693
chloromethyl	O=C(CCCl)C(O)CCl	[O]C(CCl)C(=O)CCCl + [H]	4.695
methylsulfonyl	CS(=O)(=O)CC(=O)C(O)CCl	CS(=O)(=O)CC(=O)C([O])CCl + [H]	4.775

substituent	molecule	product	bond dissociation enthalpy (eV)
H	CC(=O)CCC#N	C[C]=O + [CH2]CC#N	3.681
methyl	CCC(=O)CCC#N	CC[C]=O + [CH2]CC#N	3.691
trimethylsilyl	C[Si](C)(C)CC(=O)CCC#N	C[Si](C)(C)C[C]=O + [CH2]CC#N	3.704
4-(trifluoromethyl)phenyl	N#CCCC(=O)Cc1ccc(C(F)(F)F)cc1	[CH2]CC#N + O=[C]Cc1ccc(C(F)(F)F)cc1	3.707
4-fluorophenyl	N#CCCC(=O)Cc1ccc(F)cc1	[CH2]CC#N + O=[C]Cc1ccc(F)cc1	3.715
propynyl	CC#CCC(=O)CCC#N	CC#CC[C]=O + [CH2]CC#N	3.741
methylsulfinyl	CS(=O)CC(=O)CCC#N	CS(=O)C[C]=O + [CH2]CC#N	3.794